**Reaction enthalpies from bond strengths, computed (gas phase, 298.15 K, bond dissociation enthalpies in kcal/mol, ±0.5 kcal/mol)**

Cc1noc(F)n1 + chlorine, ClCl -> Fc1nc(Cl)no1 + chloromethane, CCl: ΔH -10.2 kcal/mol
  broken: C-C in Cc1noc(F)n1 114.6, Cl-Cl in chlorine, ClCl 57.8
  formed: C-Cl in Fc1nc(Cl)no1 99.0, C-Cl in chloromethane, CCl 83.6